**Computed bond strengths (isolated molecules, 298.15 K, from a machine-learned potential, ±2 kJ/mol)**

c1ccc(-c2ccco2)nc1

| bond | radicals formed | bond dissociation enthalpy (kJ/mol) |
| --- | --- | --- |
| C-H | [c]1cccc(-c2ccco2)n1 + [H] | 449 |
| C-H | [c]1ccnc(-c2ccco2)c1 + [H] | 469 |
| C-H | [c]1ccc(-c2ccco2)nc1 + [H] | 476 |
| C-H | [c]1cccnc1-c1ccco1 + [H] | 477 |
| C-H | [c]1ccc(-c2ccccn2)o1 + [H] | 501 |
| C-H | [c]1coc(-c2ccccn2)c1 + [H] | 502 |
| C-H | [c]1ccoc1-c1ccccn1 + [H] | 506 |
| C-C | [c]1ccccn1 + [c]1ccco1 | 519 |

c1ccc(-c2cccs2)nc1

| bond | radicals formed | bond dissociation enthalpy (kJ/mol) |
| --- | --- | --- |
| C-H | [c]1cccc(-c2cccs2)n1 + [H] | 449 |
| C-H | [c]1ccnc(-c2cccs2)c1 + [H] | 469 |
| C-H | [c]1cccnc1-c1cccs1 + [H] | 471 |
| C-H | [c]1ccc(-c2cccs2)nc1 + [H] | 476 |
| C-H | [c]1ccsc1-c1ccccn1 + [H] | 481 |
| C-H | [c]1csc(-c2ccccn2)c1 + [H] | 483 |
| C-H | [c]1ccc(-c2ccccn2)s1 + [H] | 491 |
| C-C | [c]1ccccn1 + [c]1cccs1 | 504 |

c1ccc(-c2ccncc2)nc1

| bond | radicals formed | bond dissociation enthalpy (kJ/mol) |
| --- | --- | --- |
| C-H | [c]1cccc(-c2ccncc2)n1 + [H] | 449 |
| C-H | [c]1cc(-c2ccccn2)ccn1 + [H] | 450 |
| C-H | [c]1cccnc1-c1ccncc1 + [H] | 468 |
| C-H | [c]1cnccc1-c1ccccn1 + [H] | 468 |
| C-H | [c]1ccnc(-c2ccncc2)c1 + [H] | 469 |
| C-C | [c]1ccccn1 + [c]1ccncc1 | 475 |
| C-H | [c]1ccc(-c2ccncc2)nc1 + [H] | 476 |